Bond dissociation enthalpy by substituent, computed (isolated molecules, 298.15 K, from a machine-learned potential, ±0.5 kcal/mol):

substituent: molecule, product, bond dissociation enthalpy (kcal/mol)
dimethylamino: CN(C)c1ncc(Cl)cn1, CN(C)c1n[c]c(Cl)cn1 + [H], 106.8
phenyl: Clc1cnc(-c2ccccc2)nc1, Clc1[c]nc(-c2ccccc2)nc1 + [H], 107.2
ethyl: CCc1ncc(Cl)cn1, CCc1n[c]c(Cl)cn1 + [H], 107.3
methyl: Cc1ncc(Cl)cn1, Cc1n[c]c(Cl)cn1 + [H], 107.4
aminomethyl: NCc1ncc(Cl)cn1, NCc1n[c]c(Cl)cn1 + [H], 107.4
cyclopropyl: Clc1cnc(C2CC2)nc1, Clc1[c]nc(C2CC2)nc1 + [H], 107.4
acetyl: CC(=O)c1ncc(Cl)cn1, CC(=O)c1n[c]c(Cl)cn1 + [H], 107.5
benzyl: Clc1cnc(Cc2ccccc2)nc1, Clc1[c]nc(Cc2ccccc2)nc1 + [H], 107.6
methoxy: COc1ncc(Cl)cn1, COc1n[c]c(Cl)cn1 + [H], 107.7
methylthio: CSc1ncc(Cl)cn1, CSc1n[c]c(Cl)cn1 + [H], 107.7
amino: Nc1ncc(Cl)cn1, Nc1n[c]c(Cl)cn1 + [H], 107.7
methoxycarbonyl: COC(=O)c1ncc(Cl)cn1, COC(=O)c1n[c]c(Cl)cn1 + [H], 107.9
formyl: O=Cc1ncc(Cl)cn1, O=Cc1n[c]c(Cl)cn1 + [H], 108.1
hydroxymethyl: OCc1ncc(Cl)cn1, OCc1n[c]c(Cl)cn1 + [H], 108.1
acetamido: CC(=O)Nc1ncc(Cl)cn1, CC(=O)Nc1n[c]c(Cl)cn1 + [H], 108.2
carboxy: O=C(O)c1ncc(Cl)cn1, O=C(O)c1n[c]c(Cl)cn1 + [H], 108.6
bromo: Clc1cnc(Br)nc1, Clc1[c]nc(Br)nc1 + [H], 108.8
chloro: Clc1cnc(Cl)nc1, Clc1[c]nc(Cl)nc1 + [H], 108.8
acetoxy: CC(=O)Oc1ncc(Cl)cn1, CC(=O)Oc1n[c]c(Cl)cn1 + [H], 108.9
methylsulfonyl: CS(=O)(=O)c1ncc(Cl)cn1, CS(=O)(=O)c1n[c]c(Cl)cn1 + [H], 109.1

dimethylphosphino: COc1ccc(P(C)C)[nH]1, COc1c[c]c(P(C)C)[nH]1 + [H], 118.5
tert-butyl: COc1ccc(C(C)(C)C)[nH]1, COc1c[c]c(C(C)(C)C)[nH]1 + [H], 118.7
2-oxopropyl: COc1ccc(CC(C)=O)[nH]1, COc1c[c]c(CC(C)=O)[nH]1 + [H], 119.0
methyl: COc1ccc(C)[nH]1, COc1c[c]c(C)[nH]1 + [H], 119.1
H: COc1ccc[nH]1, COc1c[c]c[nH]1 + [H], 119.1
hydroxymethyl: COc1ccc(CO)[nH]1, COc1c[c]c(CO)[nH]1 + [H], 119.1
cyclopropyl: COc1ccc(C2CC2)[nH]1, COc1c[c]c(C2CC2)[nH]1 + [H], 119.1
methylthio: COc1ccc(SC)[nH]1, COc1c[c]c(SC)[nH]1 + [H], 119.5
ethynyl: C#Cc1ccc(OC)[nH]1, C#Cc1[c]cc(OC)[nH]1 + [H], 119.9
methoxy: COc1ccc(OC)[nH]1, COc1[c]cc(OC)[nH]1 + [H], 120.1
trifluoromethyl: COc1ccc(C(F)(F)F)[nH]1, COc1c[c]c(C(F)(F)F)[nH]1 + [H], 120.1
cyano: COc1ccc(C#N)[nH]1, COc1c[c]c(C#N)[nH]1 + [H], 120.3
chloro: COc1ccc(Cl)[nH]1, COc1c[c]c(Cl)[nH]1 + [H], 120.5
fluoro: COc1ccc(F)[nH]1, COc1c[c]c(F)[nH]1 + [H], 121.1

H: COCNc1ccccc1, COCNc1[c]cccc1 + [H], 112.9
cyclopropyl: COCNc1cccc(C2CC2)c1, COCNc1[c]ccc(C2CC2)c1 + [H], 112.9
methoxycarbonyl: COCNc1cccc(C(=O)OC)c1, COCNc1[c]ccc(C(=O)OC)c1 + [H], 113.0
isopropyl: COCNc1cccc(C(C)C)c1, COCNc1[c]ccc(C(C)C)c1 + [H], 113.2
formyl: COCNc1cccc(C=O)c1, COCNc1[c]ccc(C=O)c1 + [H], 113.2
ethyl: CCc1cccc(NCOC)c1, CCc1cc[c]c(NCOC)c1 + [H], 113.2
phenyl: COCNc1cccc(-c2ccccc2)c1, COCNc1[c]ccc(-c2ccccc2)c1 + [H], 113.3
ethynyl: C#Cc1cccc(NCOC)c1, C#Cc1cc[c]c(NCOC)c1 + [H], 113.4
carbamoyl: COCNc1cccc(C(N)=O)c1, COCNc1[c]ccc(C(N)=O)c1 + [H], 113.4
methylsulfonyl: COCNc1cccc(S(C)(=O)=O)c1, COCNc1[c]ccc(S(C)(=O)=O)c1 + [H], 113.5
trifluoromethyl: COCNc1cccc(C(F)(F)F)c1, COCNc1[c]ccc(C(F)(F)F)c1 + [H], 113.6
hydroxymethyl: COCNc1cccc(CO)c1, COCNc1[c]ccc(CO)c1 + [H], 113.6
bromo: COCNc1cccc(Br)c1, COCNc1[c]ccc(Br)c1 + [H], 113.7
mercapto: COCNc1cccc(S)c1, COCNc1[c]ccc(S)c1 + [H], 113.7
acetamido: COCNc1cccc(NC(C)=O)c1, COCNc1[c]ccc(NC(C)=O)c1 + [H], 113.7
methylthio: COCNc1cccc(SC)c1, COCNc1[c]ccc(SC)c1 + [H], 113.8
nitro: COCNc1cccc([N+](=O)[O-])c1, COCNc1[c]ccc([N+](=O)[O-])c1 + [H], 113.8
amino: COCNc1cccc(N)c1, COCNc1[c]ccc(N)c1 + [H], 114.1
methoxy: COCNc1cccc(OC)c1, COCNc1[c]ccc(OC)c1 + [H], 114.1
hydroxy: COCNc1cccc(O)c1, COCNc1[c]ccc(O)c1 + [H], 114.1